Proton affinities of COc1ccc(CC(=O)SCN)cc1 (computed, gas phase, 298.15 K, from a machine-learned potential, ±0.03 eV):

ion formed: atom; proton affinity (eV)
COc1ccc(CC(=O)SC[NH3+])cc1: N; 9.533
C[OH+]c1ccc(CC(=O)SCN)cc1: O; 8.092